Relaxed molecules: calculated positions (Å); atoms in no particular order

7
C2HF2NO
H -1.482 -0.418 -0.130
C 0.538 0.154 0.216
C -0.613 -0.061 -0.677
F -0.297 -0.964 -1.626
F -0.936 1.093 -1.297
N 1.073 0.101 1.255
O 1.717 0.095 2.261

Bonds of each atom but hydrogen, with their lengths:
C2: C3 1.473, N6 1.170
C3: H1 1.087, C2 1.473, F4 1.348, F5 1.349
F4: C3 1.348
F5: C3 1.349
N6: C2 1.170, O7 1.194
O7: N6 1.194

Triple bond: C2#N6

SMILES: [O-][N+]#CC(F)F

Atoms in the order of the SMILES: O7, N6, C2, C3, F5, F4

---

22
C10H12
H -2.031 0.808 0.370
H -0.486 -0.319 -2.780
H -1.019 -2.747 -2.406
H -2.705 -2.258 -2.653
H -2.091 0.115 -2.159
C 0.831 1.207 1.943
H 5.326 1.071 1.740
H 0.143 -1.191 -0.531
H -1.632 -2.850 0.030
C -0.874 -0.805 -0.598
C 4.326 1.423 1.682
C -1.893 -1.972 -0.556
H 1.691 3.150 2.206
C 3.192 1.827 1.613
H -2.872 -1.609 -0.244
C -1.795 -2.050 -2.095
C -1.271 -0.598 -2.081
C 1.806 2.290 1.543
H 0.952 0.778 2.931
C -1.054 0.331 0.354
H 1.581 2.627 0.532
C -0.121 0.774 1.159

Bonds of each atom but hydrogen, with their lengths:
C6: C18 1.511, H19 1.084, C22 1.307
C10: H8 1.090, C12 1.550, C17 1.549, C20 1.493
C11: H7 1.062, C14 1.206
C12: H9 1.087, C10 1.550, H15 1.090, C16 1.544
C14: C11 1.206, C18 1.463
C16: H3 1.088, H4 1.088, C12 1.544, C17 1.544
C17: H2 1.088, H5 1.089, C10 1.549, C16 1.544
C18: C6 1.511, H13 1.092, C14 1.463, H21 1.089
C20: H1 1.087, C10 1.493, C22 1.309
C22: C6 1.307, C20 1.309

Double bonds: C6=C22, C20=C22
Triple bond: C11#C14

SMILES: C#CCC=C=CC1CCC1

Atoms in the order of the SMILES: C11, C14, C18, C6, C22, C20, C10, C17, C16, C12

---

22
C7H13NO
C -1.858 0.521 1.596
H -2.308 0.071 2.478
H -0.140 1.370 -0.301
O 2.349 1.355 -0.087
H -0.307 -0.999 1.583
H -1.883 1.601 1.737
C -0.220 0.297 -0.122
H 0.313 0.610 1.976
C 2.182 0.264 -0.603
H -3.297 -0.683 0.453
H -1.432 -1.339 -0.786
H 3.054 -1.537 -1.469
H -3.192 0.981 -0.075
C 3.322 -0.514 -1.216
H 0.888 -1.249 -1.058
C -1.512 -0.250 -0.721
C -0.415 0.069 1.375
H -1.700 0.125 -1.726
N 0.958 -0.317 -0.691
H 4.152 -0.517 -0.515
C -2.605 0.141 0.292
H 3.648 0.001 -2.118

Bonds of each atom but hydrogen, with their lengths:
C1: H2 1.088, H6 1.089, C17 1.528, C21 1.550
O4: C9 1.218
C7: H3 1.091, C16 1.526, C17 1.527, N19 1.445
C9: O4 1.218, C14 1.510, N19 1.358
C14: C9 1.510, H12 1.087, H20 1.086, H22 1.089
C16: C7 1.526, H11 1.094, H18 1.089, C21 1.541
C17: C1 1.528, H5 1.093, C7 1.527, H8 1.088
N19: C7 1.445, C9 1.358, H15 1.004
C21: C1 1.550, H10 1.088, H13 1.089, C16 1.541

Double bond: O4=C9

SMILES: CC(=O)NC1CCCC1

Atoms in the order of the SMILES: C14, C9, O4, N19, C7, C16, C21, C1, C17